Geometry and vibrations, calculated (gas phase, Å, at the energy minimum):

C1CC[C@H]2[C@H](C1)CCC[C@H]1COCS[C@H]12, C13H22OS

Frequencies (harmonic, cm-1): 61, 92, 124, 153, 163, 202, 234, 252, 261, 312, 327, 348, 376, 397, 408, 452, 464, 493, 520, 554, 615, 692, 719, 734, 774, 788, 840, 867, 875, 890, 901, 931, 949, 958, 981, 986, 996, 1018, 1046, 1060, 1075, 1099, 1106, 1123, 1130, 1135, 1141, 1156, 1193, 1200, 1221, 1244, 1254, 1268, 1275, 1288, 1294, 1309, 1323, 1327, 1332, 1335, 1350, 1359, 1370, 1375, 1379, 1387, 1390, 1397, 1399, 1406, 1416, 1425, 1476, 1484, 1489, 1490, 1494, 1496, 1503, 1507, 1507, 2960, 2978, 2986, 2987, 2998, 3000, 3003, 3008, 3016, 3022, 3022, 3026, 3035, 3054, 3065, 3066, 3074, 3076, 3079, 3088, 3102, 3136
Zero-point energy: 9.145 eV
Entropy at 298.15 K (vibrations below 60 cm^-1 counted as 60): 471.4 J/(mol K)
Rotational constants (GHz): 0.971, 0.402, 0.334

37
C1CC[C@H]2[C@H](C1)CCC[C@H]1COCS[C@H]12
H -2.8635 -1.7469 1.8113
H -0.7018 -2.4143 0.5800
C -3.2040 -1.2862 0.8791
C 3.3825 -1.1491 -0.1404
C -1.2184 0.3085 0.8125
O 3.7734 0.1054 -0.6252
C -0.6456 -0.4835 -0.3669
C -1.1125 -1.9420 -0.3168
H -1.5002 2.2973 1.5135
H 4.1647 -1.5007 0.5260
C 1.6193 2.0112 0.0451
C 0.6037 2.0703 1.1824
H 3.3254 1.5412 -1.9554
C 1.4820 0.8989 -1.0087
H -2.9248 -3.1091 -0.2512
H 2.7917 -0.0858 -2.4278
H -0.8237 -0.1304 1.7386
H 1.5983 2.9592 -0.4992
S 1.8363 -1.1293 0.8092
H -3.1354 0.7115 1.6965
C 0.8722 -0.4384 -0.5751
H 1.0552 -1.1318 -1.4059
C 2.8694 0.6216 -1.5926
H 0.8953 1.3654 1.9627
C -0.8458 1.7899 0.8006
C -2.6297 -2.0600 -0.2985
H -1.0784 2.2171 -0.1818
C -2.7424 0.1635 0.8376
H 0.6737 3.0645 1.6279
H -3.0380 -1.6549 -1.2298
H 0.8620 1.2594 -1.8383
H -0.6977 -2.4828 -1.1708
H -4.2938 -1.3354 0.8789
H -3.1523 0.6471 -0.0567
H -1.0659 -0.0333 -1.2788
H 2.6123 1.9339 0.4893
H 3.2560 -1.8520 -0.9714

C1CC[C@H]2[C@H](C1)CCC[C@H]1COCS[C@@H]12, C13H22OS

Frequencies (harmonic, cm-1): 46, 54, 98, 137, 163, 209, 234, 259, 284, 293, 348, 374, 378, 392, 405, 418, 458, 482, 492, 531, 568, 593, 746, 766, 773, 800, 849, 862, 875, 894, 915, 926, 952, 971, 979, 986, 1008, 1041, 1051, 1061, 1079, 1095, 1108, 1117, 1124, 1145, 1150, 1161, 1173, 1190, 1216, 1231, 1243, 1254, 1270, 1284, 1295, 1298, 1320, 1329, 1339, 1341, 1355, 1364, 1373, 1375, 1381, 1390, 1396, 1400, 1403, 1409, 1415, 1421, 1479, 1485, 1488, 1489, 1493, 1498, 1503, 1507, 1509, 2965, 2975, 2988, 3002, 3008, 3011, 3011, 3015, 3017, 3019, 3024, 3027, 3037, 3053, 3059, 3067, 3072, 3074, 3079, 3097, 3112, 3124
Zero-point energy: 9.138 eV
Entropy at 298.15 K (vibrations below 60 cm^-1 counted as 60): 479.0 J/(mol K)
Rotational constants (GHz): 0.846, 0.417, 0.295

37
C1CC[C@H]2[C@H](C1)CCC[C@H]1COCS[C@@H]12
C 0.3475 -2.5808 -1.1945
H -0.6285 -1.6477 3.1473
C -1.0992 0.2545 2.3277
H -0.6879 0.8473 3.1504
C -1.4985 2.5131 1.6336
C 0.4049 -1.5049 -0.1047
H 1.3368 -3.1780 -3.0179
H -1.6125 -1.7167 0.6468
H 2.3548 -0.0126 -1.1936
H 0.7305 -0.8782 2.3703
H 2.4133 -2.5782 -1.7666
C 1.4395 -2.4201 -2.2397
H 1.0315 1.2033 0.8137
H -2.4196 2.4147 2.2065
C -0.3428 -1.0607 2.2729
H -1.9582 0.8204 0.4170
S 0.1049 2.5460 -0.9754
H -0.6347 -2.5365 -1.6779
H -0.6859 -0.1257 -1.3282
H -2.1392 0.0522 2.5964
O -1.7224 3.5420 0.6993
H 0.2368 4.1293 0.8301
C 1.4131 0.0440 -1.7509
H 0.4209 -3.5631 -0.7231
H -0.7029 2.8278 2.3240
C 0.1358 1.1157 0.1895
H -0.4747 -2.9204 1.2110
C 0.2506 -0.1144 -0.7541
H 0.4765 -0.9102 -3.4240
C 1.3927 -1.0244 -2.8371
H -0.6813 4.7118 -0.5824
C -0.5847 -1.8547 0.9991
H 1.3954 1.0206 -2.2283
H 1.4069 -1.5451 0.3435
H 2.2282 -0.8701 -3.5215
C -0.5135 3.8643 0.0776
C -1.1340 1.1352 1.0632

C1CC[C@H]2[C@H](C1)CCC[C@@H]1COCS[C@@H]12, C13H22OS

Frequencies (harmonic, cm-1): 70, 80, 130, 166, 170, 221, 245, 265, 301, 321, 330, 358, 379, 398, 411, 436, 449, 479, 519, 566, 587, 618, 726, 770, 789, 816, 834, 862, 866, 884, 905, 928, 945, 958, 969, 985, 991, 1015, 1028, 1069, 1076, 1088, 1106, 1113, 1120, 1126, 1141, 1146, 1173, 1209, 1220, 1239, 1251, 1259, 1275, 1276, 1299, 1305, 1321, 1326, 1337, 1340, 1346, 1361, 1372, 1374, 1380, 1381, 1391, 1392, 1398, 1400, 1409, 1422, 1477, 1487, 1489, 1492, 1492, 1501, 1506, 1506, 1509, 2985, 2989, 2997, 3003, 3011, 3015, 3015, 3020, 3025, 3027, 3032, 3036, 3046, 3056, 3061, 3068, 3072, 3075, 3077, 3103, 3110, 3129
Zero-point energy: 9.151 eV
Entropy at 298.15 K (vibrations below 60 cm^-1 counted as 60): 468.3 J/(mol K)
Rotational constants (GHz): 0.763, 0.475, 0.349

37
C1CC[C@H]2[C@H](C1)CCC[C@@H]1COCS[C@@H]12
C -1.8409 2.1470 0.8241
H 0.0781 -1.8979 2.6054
C -0.8475 -0.5950 1.1914
C 1.6043 -1.4272 1.1527
H 2.0707 0.8819 -1.0157
H -2.6610 2.8377 0.6223
H 2.2606 -1.9795 1.8271
H 1.5882 -2.9310 -0.3430
H -1.2005 -0.1981 3.2750
C -0.5356 0.1930 -0.0956
H -1.5259 1.7326 -1.2608
H 0.3533 0.8012 0.1037
H 0.3473 1.6057 -4.0649
H -0.1471 -2.6395 1.0450
S -0.7551 -0.1443 -2.9227
C 0.1510 -1.7078 1.5327
C -0.9860 0.3731 2.3691
H -0.9315 2.7515 0.9049
H -3.0433 0.9101 2.0989
C -2.0723 1.4130 2.1359
H -0.0243 0.8731 2.5327
H 3.1781 -0.1996 -1.8672
H -2.6131 0.6134 -0.4858
H -2.1107 2.1170 2.9688
C 1.2841 -1.1127 -1.4346
H -1.8281 -1.0639 1.0403
H -0.7869 -1.6724 -1.1641
H 2.9924 -1.8970 -0.4276
C 2.1362 0.1047 -1.7876
H 0.3488 1.8975 -2.3074
H 1.8481 -0.3709 1.2923
C -0.2125 -0.7493 -1.2840
C 1.9103 -1.8888 -0.2693
O 1.8122 0.6638 -3.0509
H 1.3445 -1.7644 -2.3093
C -1.6850 1.1758 -0.3403
C 0.4990 1.1470 -3.0917

C1CC[C@H]2[C@H](C1)CCC[C@@H]1SCSC[C@@H]21, C13H22S2

Frequencies (harmonic, cm-1): 56, 82, 117, 134, 174, 192, 218, 248, 280, 295, 312, 320, 344, 378, 401, 418, 439, 462, 492, 504, 533, 631, 686, 751, 774, 790, 802, 809, 832, 841, 854, 866, 892, 904, 908, 940, 978, 991, 1014, 1031, 1070, 1083, 1098, 1102, 1109, 1118, 1122, 1129, 1145, 1174, 1197, 1216, 1220, 1235, 1243, 1259, 1265, 1276, 1285, 1298, 1319, 1331, 1336, 1341, 1359, 1371, 1379, 1381, 1385, 1391, 1393, 1400, 1404, 1409, 1462, 1466, 1489, 1490, 1492, 1494, 1497, 1503, 1508, 2971, 2982, 3011, 3012, 3016, 3017, 3019, 3021, 3022, 3028, 3043, 3054, 3060, 3065, 3068, 3069, 3072, 3078, 3083, 3087, 3116, 3131
Zero-point energy: 9.048 eV
Entropy at 298.15 K (vibrations below 60 cm^-1 counted as 60): 484.3 J/(mol K)
Rotational constants (GHz): 0.798, 0.338, 0.279

37
C1CC[C@H]2[C@H](C1)CCC[C@@H]1SCSC[C@@H]21
H -1.9124 -1.0634 -2.0885
H 0.0731 3.9717 0.9691
C 0.6017 1.9284 0.5054
H 0.0054 -2.4066 -2.5161
H 2.3403 -3.3587 -0.6887
H 2.9157 0.3825 0.1695
C 2.4142 -0.3644 0.7812
C -1.3491 0.4364 0.0909
H 0.6148 -0.0449 -1.7770
C 0.0484 0.5181 0.7214
C -1.9256 -0.9805 0.0390
C -0.3107 2.9672 1.1541
C -1.5797 -1.7006 -1.2638
H -0.0844 0.3910 1.8047
S 2.5146 -1.3478 -1.9745
C 0.9028 -0.9435 -1.2241
H 1.6030 2.0238 0.9252
H 0.6572 -1.5239 0.8099
C 0.9928 -0.6232 0.2886
H 3.9984 -2.9865 -1.1708
H -1.2627 0.7855 -0.9467
H 0.1531 -2.9069 -0.8433
C -2.2729 1.4283 0.7960
H -3.0143 -0.9184 0.1058
C 3.0755 -2.5628 -0.7823
H -2.1611 -2.6219 -1.3372
H -1.7887 3.1422 -0.3936
S 3.4400 -1.8513 0.8549
H -0.2906 2.8165 2.2379
H -2.3896 3.5492 1.2037
H 2.3916 -0.0055 1.8113
H -2.3536 1.1560 1.8537
C -0.1102 -2.0629 -1.4875
H -1.5998 -1.5615 0.9068
H 0.6881 2.1270 -0.5687
C -1.7480 2.8534 0.6610
H -3.2772 1.3580 0.3725

C1CC[C@H]2[C@@H](C1)CCC[C@H]1SCSC[C@H]21, C13H22S2

Frequencies (harmonic, cm-1): 40, 77, 126, 146, 167, 202, 235, 246, 266, 299, 310, 313, 328, 361, 403, 406, 436, 480, 482, 511, 597, 622, 701, 746, 772, 787, 794, 815, 824, 840, 856, 878, 884, 921, 927, 949, 962, 992, 996, 1034, 1051, 1073, 1083, 1096, 1114, 1122, 1131, 1136, 1152, 1168, 1178, 1200, 1217, 1221, 1250, 1261, 1271, 1280, 1295, 1296, 1319, 1331, 1338, 1348, 1366, 1369, 1378, 1387, 1389, 1393, 1398, 1405, 1410, 1434, 1436, 1457, 1481, 1486, 1491, 1495, 1496, 1503, 1510, 2975, 3001, 3014, 3015, 3016, 3017, 3018, 3019, 3022, 3025, 3029, 3035, 3045, 3058, 3060, 3063, 3068, 3073, 3074, 3082, 3088, 3125
Zero-point energy: 9.043 eV
Entropy at 298.15 K (vibrations below 60 cm^-1 counted as 60): 483.8 J/(mol K)
Rotational constants (GHz): 0.832, 0.330, 0.257

37
C1CC[C@H]2[C@@H](C1)CCC[C@H]1SCSC[C@H]21
H 0.0086 -0.2492 -3.5231
H 1.8454 -0.1829 -1.8987
C 0.3569 0.8426 1.7901
H -2.0514 -2.3072 0.3855
C 1.8651 3.2027 2.2758
C 1.3908 2.1762 -0.1451
C -1.1117 -1.2933 2.0144
H 1.2243 -1.5899 -1.0676
H 2.5358 3.7037 2.9712
H -0.9916 -2.7086 -2.0250
C 0.1823 -1.1305 -2.8981
C -1.1728 -1.6769 0.5467
H -1.8881 0.2817 0.1297
H -1.9868 -0.6861 2.2649
H -0.3059 -2.2940 0.2967
H 0.9772 3.8211 2.1402
H -2.1884 0.0880 -2.2520
C 0.9716 0.7967 0.3858
H 0.5181 2.8359 -0.1696
C -1.9863 -0.8273 -1.6871
C 0.9219 -0.7051 -1.6352
C 0.1502 -0.5462 2.4149
H -1.1747 -2.1953 2.6267
C -1.2683 -0.4641 -0.3802
S 1.4384 1.6344 3.0343
H 1.7398 2.0671 -1.1727
H 0.1346 -0.4269 3.5016
H -0.5880 1.3943 1.7744
H -1.7061 -2.0152 -3.4672
S 2.7238 3.0273 0.7098
H -0.2266 1.0537 -1.3669
H 0.7975 -1.8171 -3.4816
C 0.0712 0.2023 -0.7415
H 1.8752 0.1849 0.4705
H -2.9536 -1.2757 -1.4516
H 1.0309 -1.1536 2.1864
C -1.1593 -1.7678 -2.5564

C1CC[C@H]2[C@H](C1)CCC[C@H]2NC[C@H]1C[C@H]2CCC[C@@H]12, C18H31N

Frequencies (harmonic, cm-1): 20, 23, 40, 77, 85, 129, 147, 164, 185, 242, 255, 279, 293, 307, 337, 368, 374, 385, 410, 436, 463, 477, 511, 538, 554, 568, 605, 650, 689, 740, 783, 804, 821, 837, 840, 845, 860, 874, 881, 890, 898, 905, 918, 931, 936, 968, 977, 996, 1000, 1008, 1018, 1026, 1046, 1052, 1065, 1070, 1073, 1075, 1090, 1115, 1121, 1128, 1141, 1159, 1173, 1174, 1186, 1192, 1203, 1209, 1218, 1241, 1252, 1262, 1265, 1271, 1274, 1281, 1291, 1300, 1307, 1312, 1328, 1331, 1334, 1338, 1338, 1345, 1359, 1367, 1371, 1371, 1373, 1379, 1383, 1389, 1392, 1404, 1408, 1423, 1482, 1486, 1487, 1490, 1491, 1494, 1495, 1496, 1498, 1502, 1508, 1512, 1513, 2938, 2966, 2985, 3001, 3008, 3012, 3014, 3017, 3018, 3020, 3033, 3036, 3038, 3039, 3043, 3048, 3055, 3061, 3065, 3065, 3070, 3071, 3072, 3074, 3078, 3082, 3094, 3100, 3106, 3114, 3541
Zero-point energy: 12.700 eV
Entropy at 298.15 K (vibrations below 60 cm^-1 counted as 60): 553.0 J/(mol K)
Rotational constants (GHz): 0.644, 0.208, 0.176

50
C1CC[C@H]2[C@H](C1)CCC[C@H]2NC[C@H]1C[C@H]2CCC[C@@H]12
C 1.5219 -0.8331 4.3310
H 3.5370 -1.6848 4.4929
H -1.7992 -3.4219 -0.7911
H -3.2972 -0.9273 -3.1822
H 2.0579 2.0220 -0.2150
H -0.1877 -0.2336 3.0705
H 1.1193 0.9382 3.1833
C 1.4317 1.4210 0.4631
C -1.8889 -2.5333 -1.4183
H -3.4279 2.0475 -2.5697
H -1.7464 -2.8602 -2.4535
C 3.0645 -0.9665 2.4668
N 0.1206 1.1164 -0.1023
H -1.5301 3.0403 -1.3520
H -3.4532 -1.6686 -0.2270
H 3.5077 1.1758 2.2540
C -2.3278 0.3687 -1.7776
C 3.4901 0.2744 1.6379
H 3.5447 -1.8761 2.1111
C 1.6144 -0.7695 1.9369
C 0.8948 -0.1297 3.1249
H 1.3018 -0.3442 5.2796
C 0.1551 0.7770 -1.5288
C -3.2780 -1.9213 -1.2772
H -4.3897 -0.2124 -2.0073
H 1.1412 -1.8553 4.3898
C 2.1755 0.1568 0.8324
C -0.8129 -1.5181 -1.0512
H 1.1233 0.3032 -1.7118
C -1.3557 2.6322 -2.3528
H -0.9010 -1.2476 0.0033
H 1.0821 -1.6554 1.5926
H 0.1831 -1.9511 -1.1837
H 4.4246 0.2131 1.0836
H -0.4974 1.9023 0.0439
C -2.4348 1.6028 -2.6687
H -2.4758 0.6744 -0.7330
C -3.3996 -0.6600 -2.1241
H 0.8008 2.7406 -2.1584
H -0.7788 -0.5144 -2.9404
H 1.2797 2.0232 1.3603
C 3.0222 -0.8620 3.9987
H -4.0448 -2.6435 -1.5631
H 2.3515 -0.4411 -0.0645
H -2.3338 1.2853 -3.7126
H 3.4992 0.0635 4.3277
H -1.4227 3.4787 -3.0378
C 0.0362 2.0093 -2.4311
H 0.2324 1.7110 -3.4652
C -0.9297 -0.2465 -1.8843